# Geometry, computed (isolated molecules, Å, at the energy minimum)

47
C15H26BClO3S
H 0.7607 0.9093 1.7479
H 1.0554 1.0590 4.1182
B -2.6525 0.0843 2.3792
H 1.3707 -1.0654 0.5503
C 3.6131 1.3251 -2.7469
C -1.3481 0.5962 1.6236
H 3.0384 0.0548 -4.4517
H -1.1122 -4.0714 -0.6840
H 3.0461 3.1054 -1.5712
C 0.3534 -1.0586 2.4329
H 0.5715 2.8123 -2.5149
S 1.0765 1.2741 -0.7616
C 2.7504 2.5666 -2.4698
H 3.9754 0.9041 -1.8104
C 2.6780 0.3184 -3.4591
H -2.3414 -0.0887 -0.1369
C 0.0394 1.0943 3.7234
C -0.6975 -1.4176 0.1304
H 2.8065 3.2605 -3.3106
H -0.2511 2.1430 3.6461
O -2.4240 -2.2985 1.5205
H 2.6095 -0.6030 -2.8841
H -0.3853 -1.6212 -0.8973
C -0.0090 0.4232 2.3558
C 1.3208 2.0290 -2.3981
H -3.4425 -0.6313 4.0319
H -0.6243 0.6078 4.4324
H -0.8871 0.5017 -1.8524
C -0.7044 0.9424 -0.8705
C 0.5381 -1.5787 1.0237
C -1.7752 -2.4272 0.5014
C -1.3022 0.0109 0.1899
H -1.5177 1.6750 1.4984
H 1.1954 1.5437 -4.4755
H -2.7830 -4.2214 -0.0636
H -4.6081 -0.0759 2.1415
H 4.4864 1.5730 -3.3472
H 1.2876 -1.1944 2.9802
C 1.3031 1.0036 -3.5315
Cl 1.0467 -3.3138 1.0550
O -2.6075 -0.3135 3.6867
H 0.4759 0.2983 -3.4657
O -3.8285 0.2417 1.6860
H -1.2319 1.8971 -0.8285
C -2.0389 -3.5423 -0.4683
H -2.3990 -3.1149 -1.4067
H -0.4271 -1.6170 2.9510

Structure: CC(=O)[C@H]1[C@H](CSC2CCCC2)[C@@H](B(O)O)[C@@H](C)C[C@H]1Cl

33
C10H18ClNO2S
H 0.9820 -2.8744 -0.5366
H -0.2452 -1.3775 0.5598
C 2.1574 -0.4132 0.6812
H 3.1112 0.5691 2.3146
C 2.9957 0.6957 1.2431
C 1.0515 -2.2828 -1.4478
H -2.9131 -0.0152 -0.9838
H -0.9682 -0.8575 -3.0674
H 2.2309 0.5760 -1.2326
C -2.4453 0.0434 1.7337
H -3.7912 1.3489 -0.2762
H -2.3957 1.6402 -1.3312
C -1.8932 0.9529 0.6474
H -0.9835 2.3189 2.0441
H -3.4003 0.4261 2.0926
C 1.9134 -0.3762 -0.8134
H 2.6935 -1.3860 -2.5794
S 0.0165 -0.0122 -2.7371
H -2.5916 2.8035 1.4860
C -2.8058 0.9836 -0.5658
C 2.4344 -1.6324 -1.5562
C -1.6486 2.3517 1.1823
H 0.6894 -2.8405 -2.3059
H 2.5260 1.6542 1.0215
O -0.5680 0.5183 0.2753
H -1.7526 -0.0049 2.5739
H -2.6063 -0.9622 1.3481
H -1.1960 2.9743 0.4119
N -0.5779 -0.8225 -0.2286
C 0.4728 -0.8720 -1.2090
O 1.7163 -1.3091 1.3712
Cl 3.8187 -2.5054 -0.8730
H 3.9729 0.6872 0.7575

Structure: CC(=O)[C@H]1[C@@H](Cl)C[C@@]1(S)NOC(C)(C)C

42
C15H18FN5O3
C 1.3962 2.4876 -1.5990
C -2.4251 -3.6930 -1.5057
H 5.1430 0.6594 -0.2685
C -1.7702 -5.7580 -1.7168
H 1.9912 0.5201 -1.0896
H 0.0636 3.3882 2.5468
H -1.6807 -6.6755 -2.2689
H 1.6446 2.4319 -2.6541
N 3.5545 1.7626 -0.6853
H 1.5048 4.4222 2.7644
C -2.2158 -1.8149 0.4765
F 1.7491 3.8051 -1.1969
C -0.1334 1.8849 0.0822
H 3.7427 2.6727 -0.2815
C 1.8323 2.7013 1.5778
H -0.9260 0.0397 -0.5590
C -1.6582 -3.0685 0.6918
H -2.2687 -1.1240 2.4442
C -1.4497 0.3622 1.4112
H -0.6308 2.6775 0.6330
H 0.6153 4.4231 1.2234
C -2.8845 -1.5160 -0.7248
C 1.2973 1.6495 0.6152
C -1.7786 -4.0298 -0.3143
N 0.0441 2.2084 -1.3286
C 2.1386 1.5262 -0.6986
H 4.2336 1.0281 1.0519
N -0.9950 0.7225 0.1775
H -0.8225 -6.0165 0.2150
N 4.1984 0.7384 0.0793
H -1.1395 -3.2806 1.6169
O -2.4233 -4.7477 -2.3675
O -1.2830 1.0660 2.3974
C -2.9848 -2.4495 -1.7458
N -2.1408 -0.8286 1.4914
H 1.3383 0.7128 1.1699
H -0.6182 2.8651 -1.7089
C 0.9454 3.8111 2.0632
H -3.3332 -0.5394 -0.8365
C -1.3569 -5.3966 -0.4823
O 2.9773 2.5981 1.9760
H -3.4917 -2.2263 -2.6722

Structure: CC(=O)[C@H]1[C@H](NC(=O)Nc2ccc3occc3c2)N[C@@H](F)[C@H]1NN

39
C13H17N5O2S2
H 1.3333 -0.9371 0.4772
N 0.1172 -0.9876 3.6018
C -2.9787 1.2218 2.2471
N 0.4423 0.0026 -3.1979
C 1.2332 -1.3440 1.4802
C 0.5529 -0.3158 2.3880
H -3.4420 0.2477 2.4170
H 0.6225 -2.2450 1.4277
H -3.4829 1.9732 2.8467
H 3.3189 -1.9352 1.2740
H 2.5941 -2.4166 2.8073
H 1.4171 1.3372 3.5254
S 1.5571 1.8989 1.1950
C -1.8916 -0.0446 -3.7054
O -2.2423 0.8876 -1.0443
C 0.6596 -0.4160 -4.4362
H -1.2361 -0.3805 1.1627
C -1.1078 0.6723 -1.4498
C -0.0970 1.3725 0.6480
C 2.6183 -1.6360 2.0488
C -0.8383 0.1913 -2.8437
N -0.0048 0.8318 -0.6928
H -0.7557 2.2405 0.6043
C -1.5365 1.1234 2.6467
H -0.1776 -0.2991 4.2835
C -0.4174 -0.6599 -5.3164
H 0.8942 0.6893 -1.1256
H -3.0666 1.4301 1.1808
N -1.6734 -0.4812 -4.9574
N 1.9599 -0.5541 -4.8515
C -0.6308 0.3588 1.6891
H 2.6408 -0.5924 -4.1133
H -0.2300 -1.0040 -6.3264
H 0.8933 -1.4922 4.0128
O -1.0987 1.6390 3.6551
H -2.9098 0.1152 -3.3875
S 3.2040 -0.0876 2.8271
C 1.6265 0.7680 2.6252
H 2.1328 -1.1720 -5.6233

Structure: CC(=O)[C@H]1[C@H](NC(=O)c2cncc(N)n2)S[C@@H]2SCC[C@@]21N

39
C13H17N5O2S2
C 0.5707 -3.6248 1.5123
H -1.9143 3.2434 -2.4965
C -2.1675 0.9069 -0.1581
C 2.9570 -2.4181 1.6966
N -0.6621 -4.2292 1.4682
C 0.9836 0.9994 -1.2454
C -3.0726 -0.1222 -0.8121
H -1.2599 -3.8954 0.7312
H 2.0105 1.3574 -1.2818
H -2.3910 3.4161 -0.9452
S -2.0013 -0.9278 -2.0249
O 3.1381 0.0536 0.3010
H -3.4378 -0.8703 -0.1118
C 1.6432 -4.1893 2.2354
C 1.9051 -1.8650 0.9914
N -2.3151 2.7506 -1.7066
C 1.5198 2.9487 1.0031
H -2.7265 1.6128 0.4509
H 3.9095 -1.9147 1.7531
O -0.8498 3.1454 1.0657
N 0.7097 -2.4623 0.8928
C -1.4375 1.6619 -1.2842
H 1.5218 -5.1389 2.7424
C -1.2733 0.6762 -2.4931
H -1.4555 0.4007 0.4934
C -0.0071 2.1185 -0.9092
H -0.6861 -5.2230 1.6100
N 0.9537 -0.1147 -0.3308
H 1.4667 3.4671 1.9551
C 2.0783 -0.5535 0.2854
H 2.0481 2.0015 1.1116
H 2.0955 3.5435 0.2913
S 0.4785 0.5283 -2.9289
H -1.8053 1.0673 -3.3569
N 2.8191 -3.5975 2.3244
C 0.1295 2.7448 0.4717
H 0.2502 2.9322 -1.5986
H -3.9167 0.3495 -1.3114
H 0.1907 -0.7791 -0.3913

Structure: CC(=O)[C@H]1[C@@H](NC(=O)c2cncc(N)n2)S[C@H]2SCC[C@]21N

39
C11H19ClN2O5S
C 0.5123 1.6899 -2.4724
C 2.1240 -0.0206 -0.6156
H -2.1309 -1.9364 1.8320
C -4.1669 0.8975 0.2883
H 2.8462 -1.7530 0.4204
O -2.1996 2.0352 1.5818
H 0.0729 0.9275 0.7228
N 2.8548 -0.3699 -1.8333
H -1.8435 -0.9991 -1.3033
H -4.4624 0.3741 1.1931
H -2.6056 -0.3492 2.5032
C 2.7164 -0.6904 0.6325
C 0.0331 0.3301 -2.0721
C 0.4327 -0.9291 1.5883
C 0.6530 -0.3828 -0.8717
O 4.2290 0.0091 -1.6418
H 0.5702 -1.4486 -1.0955
H 2.8959 -1.3856 -1.8792
H -4.6770 1.8557 0.2215
C -1.6401 -0.3358 0.5131
H -0.1404 2.0830 -3.2442
H 2.1991 1.0648 -0.5088
O -2.1987 -1.2041 -0.4186
N -0.5412 -0.7155 2.5811
H 4.4091 0.5382 -2.4216
H 1.5368 1.6172 -2.8341
H 2.2633 -1.1464 2.7007
C 1.8599 -0.5401 1.8902
H -0.4168 -1.2803 3.4092
H 1.8364 0.4994 2.2258
C -1.8467 -0.8877 1.9410
C -0.1136 -0.1097 0.4210
H -4.3454 0.2942 -0.5947
S -2.4499 1.2991 0.3743
O -2.0616 1.8740 -0.8851
O -0.8680 -0.2332 -2.6671
H 0.4932 2.3553 -1.6099
Cl 0.4632 -2.7529 1.1228
H 3.7068 -0.2740 0.8058

Structure: CC(=O)[C@H]1[C@H](NO)CC[C@@]2(Cl)NC[C@@](O)(S(C)(=O)=O)[C@H]12